Conformers (computed, isolated molecules, atoms numbered as in the SMILES, hydrogens last, machine-learned potential, ±0.4 kJ/mol):

**O=[N+]([O-])CSCCCO**

conformer: shape | energy above the lowest (kJ/mol)
1: O1-N2-C4-S5 -81°; N2-C4-S5-C6 70°; C4-S5-C6-C7 56°; S5-C6-C7-C8 57°; C6-C7-C8-O9 -77° | 0.0
2: O1-N2-C4-S5 50°; N2-C4-S5-C6 69°; C4-S5-C6-C7 -123°; S5-C6-C7-C8 64°; C6-C7-C8-O9 58° | 0.7
3: O1-N2-C4-S5 -51°; N2-C4-S5-C6 -78°; C4-S5-C6-C7 72°; S5-C6-C7-C8 56°; C6-C7-C8-O9 57° | 1.1
4: O1-N2-C4-S5 87°; N2-C4-S5-C6 -68°; C4-S5-C6-C7 -63°; S5-C6-C7-C8 -176°; C6-C7-C8-O9 62° | 1.4
5: O1-N2-C4-S5 -83°; N2-C4-S5-C6 -100°; C4-S5-C6-C7 72°; S5-C6-C7-C8 -120°; C6-C7-C8-O9 58°; hydrogen bond O9-H···O3 1.99 Å | 2.6

18
O=[N+]([O-])CSCCCO conformer 1, 0.0 kJ/mol
O 1.0522 2.4405 -0.6251
N 0.2467 2.6839 0.2640
O -0.2108 3.7811 0.5286
C -0.2308 1.5141 1.0644
S -1.5277 0.6329 0.2035
C -0.6143 -0.1242 -1.1739
C 0.5699 -1.0095 -0.8131
C 0.2589 -2.1739 0.1134
O 0.1042 -1.7895 1.4715
H -0.6548 1.9099 1.9808
H 0.6302 0.8806 1.2539
H -0.3045 0.6709 -1.8488
H -1.3877 -0.7079 -1.6766
H 1.3751 -0.4120 -0.3844
H 0.9548 -1.4114 -1.7543
H -0.6297 -2.7085 -0.2393
H 1.0898 -2.8762 0.1006
H -0.7214 -1.3009 1.5349

18
O=[N+]([O-])CSCCCO conformer 2, 0.7 kJ/mol
O -0.1836 0.9208 -2.2044
N -1.0847 0.1862 -1.8376
O -2.2339 0.5310 -1.6174
C -0.7783 -1.2827 -1.6494
S 0.6606 -1.6063 -0.6585
C 0.0799 -1.0694 0.9834
C 0.9772 0.0040 1.5853
C 0.9715 1.2922 0.7900
O -0.3717 1.7535 0.7257
H -0.5830 -1.6707 -2.6460
H -1.6861 -1.7091 -1.2374
H -0.9313 -0.6821 0.8707
H 0.0450 -1.9478 1.6242
H 2.0027 -0.3605 1.6689
H 0.6211 0.2085 2.5973
H 1.3611 1.1132 -0.2138
H 1.6081 2.0311 1.2827
H -0.4749 2.2882 -0.0636

18
O=[N+]([O-])CSCCCO conformer 3, 1.1 kJ/mol
O 0.5511 -2.5314 -0.4638
N 1.4224 -1.6989 -0.6285
O 1.9281 -1.3994 -1.7009
C 1.9523 -0.9764 0.5916
S 0.6940 -0.2797 1.6340
C 0.2617 1.2058 0.6932
C -0.5113 0.9656 -0.5983
C -1.7915 0.1873 -0.3937
O -2.5780 0.9044 0.5521
H 2.6439 -0.2330 0.2089
H 2.4758 -1.7368 1.1654
H 1.1755 1.7684 0.5034
H -0.3500 1.7797 1.3871
H 0.1071 0.4482 -1.3330
H -0.7550 1.9425 -1.0221
H -2.3184 0.0975 -1.3464
H -1.5660 -0.8161 -0.0258
H -3.3419 0.3722 0.7767

18
O=[N+]([O-])CSCCCO conformer 4, 1.4 kJ/mol
O 1.6485 -1.6309 1.2055
N 0.8819 -2.5519 0.9506
O 1.2035 -3.7096 0.7533
C -0.5678 -2.1959 0.8389
S -0.9777 -1.6620 -0.8165
C -0.0835 -0.0955 -0.9295
C -0.5405 0.9736 0.0478
C 0.1908 2.2776 -0.1906
O -0.1321 2.7197 -1.5026
H -0.7517 -1.4291 1.5838
H -1.1316 -3.1005 1.0388
H 0.9839 -0.2882 -0.8262
H -0.2671 0.2295 -1.9528
H -1.6137 1.1369 -0.0567
H -0.3426 0.6608 1.0741
H -0.1193 3.0157 0.5531
H 1.2693 2.1221 -0.0901
H 0.3498 3.5279 -1.6810

**C=C[C@H]1CNCCO1**

1: C1-C2-C3-C4 -118°; C2 on C3 equatorial | 0.0
2: C1-C2-C3-C4 112°; C2 on C3 equatorial | 1.5
3: C1-C2-C3-C4 112°; C2 on C3 equatorial | 4.0
4: C1-C2-C3-C4 15°; C2 on C3 equatorial | 7.1
5: C1-C2-C3-C4 -113° | 29.1

19
C=C[C@H]1CNCCO1 conformer 1, 0.0 kJ/mol
C -0.7184 0.5042 2.7705
C -0.2629 -0.5053 2.0336
C 0.3195 -0.3631 0.6652
C -0.5067 -1.1170 -0.3696
N 0.1120 -0.9439 -1.6781
C 0.1600 0.4721 -2.0220
C 0.9686 1.1859 -0.9601
O 0.3903 1.0092 0.3225
H -1.1335 0.3290 3.7520
H -0.6765 1.5188 2.4043
H -0.3058 -1.5207 2.4115
H 1.3345 -0.7853 0.6522
H -1.5325 -0.7242 -0.3269
H -0.5289 -2.1775 -0.1186
H -0.4078 -1.4562 -2.3769
H -0.8392 0.9276 -2.0671
H 0.6416 0.5920 -2.9924
H 1.9926 0.7961 -0.9606
H 0.9931 2.2584 -1.1394

19
C=C[C@H]1CNCCO1 conformer 2, 1.5 kJ/mol
C -2.5691 1.4183 1.0750
C -1.4902 1.3645 0.2979
C -0.4706 0.2784 0.3750
C -0.4884 -0.5997 -0.8687
N 0.5726 -1.5935 -0.7606
C 1.8670 -0.9323 -0.6502
C 1.8431 -0.0603 0.5861
O 0.8031 0.9009 0.5095
H -3.2997 2.2071 0.9712
H -2.7465 0.6724 1.8386
H -1.3143 2.1235 -0.4556
H -0.6574 -0.3554 1.2507
H -0.3684 0.0531 -1.7462
H -1.4517 -1.1033 -0.9399
H 0.5579 -2.2026 -1.5664
H 2.0907 -0.2990 -1.5203
H 2.6505 -1.6841 -0.5563
H 1.7022 -0.6889 1.4722
H 2.7693 0.5010 0.6880

19
C=C[C@H]1CNCCO1 conformer 3, 4.0 kJ/mol
C 2.1134 2.0480 -0.9843
C 1.7777 0.8673 -0.4701
C 0.3824 0.4824 -0.1143
C -0.1529 -0.6139 -1.0349
N -1.4585 -1.1213 -0.6288
C -1.4483 -1.4814 0.7857
C -0.9010 -0.3688 1.6597
O 0.3937 0.0209 1.2326
H 1.3744 2.8235 -1.1374
H 3.1327 2.2711 -1.2638
H 2.5293 0.1029 -0.3096
H -0.2770 1.3600 -0.1862
H -0.2133 -0.2394 -2.0565
H 0.5535 -1.4479 -1.0232
H -2.1573 -0.4039 -0.7850
H -2.4595 -1.7460 1.0953
H -0.8179 -2.3655 0.9009
H -0.7969 -0.6865 2.6958
H -1.5745 0.4984 1.6242

19
C=C[C@H]1CNCCO1 conformer 4, 7.1 kJ/mol
C 0.6523 -2.5642 -1.2993
C 0.1488 -2.0791 -0.1663
C 0.2262 -0.6546 0.2829
C 0.6265 0.3448 -0.7939
N 0.5762 1.7273 -0.3273
C -0.7087 2.0095 0.3048
C -1.0736 0.9783 1.3562
O -1.0588 -0.3270 0.8043
H 0.5638 -3.6139 -1.5376
H 1.1624 -1.9394 -2.0188
H -0.3643 -2.7383 0.5239
H 0.9537 -0.5793 1.1082
H 1.6338 0.1339 -1.1524
H -0.0622 0.2434 -1.6353
H 1.3179 1.8777 0.3467
H -0.6794 3.0071 0.7438
H -1.4732 2.0064 -0.4745
H -2.0790 1.1374 1.7427
H -0.3624 1.0298 2.1921